# Isomers (computed, gas phase, 298.15 K)

## C10H13NO (±2 kJ/mol)

isomer: ΔH relative to the lowest isomer listed (kJ/mol)
COC(=N)Cc1ccc(C)cc1: 6.2
CN(C)/C=C/C=C/c1ccco1: 167.0
C[C@@H](CC=O)c1ccc(N)cc1: 0.0
NC[C@@H](C=O)Cc1ccccc1: 23.9
CC(=O)c1cccc(N(C)C)c1: 24.0

## C10H17NOS (±1 kJ/mol)

CCO[C@@H]1CSCCC[C@H](C#N)C1: 6.9
CCO[C@@H]1CSCCC[C@@H](C#N)C1: 0.0